Computed bond dissociation enthalpy by substituent (gas phase, 298.15 K, machine-learned potential, ±0.5 kcal/mol)

| substituent | molecule | product | bond dissociation enthalpy (kcal/mol) |
| --- | --- | --- | --- |
| H | pentane, CCCCC | CC[CH]CC + [H] | 98.9 |
| methylthio | CCCCCSC | CC[CH]CCSC + [H] | 98.9 |
| acetyl | CCCCCC(C)=O | CC[CH]CCC(C)=O + [H] | 99.0 |
| fluoro | CCCCCF | CC[CH]CCF + [H] | 99.2 |
| carbamoyl | CCCCCC(N)=O | CC[CH]CCC(N)=O + [H] | 99.3 |

| substituent | molecule | product | bond dissociation enthalpy (kcal/mol) |
| --- | --- | --- | --- |
| acetyl | CC(=O)CCCCCC(N)=O | CC(=O)[CH]CCCCC(N)=O + [H] | 91.7 |
| carbamoyl | NC(=O)CCCCCC(N)=O | NC(=O)[CH]CCCCC(N)=O + [H] | 98.2 |
| benzyl | NC(=O)CCCCCCc1ccccc1 | NC(=O)CCCC[CH]Cc1ccccc1 + [H] | 98.4 |
| bromo | NC(=O)CCCCCBr | NC(=O)CCCC[CH]Br + [H] | 98.8 |
| isopropyl | CC(C)CCCCCC(N)=O | CC(C)[CH]CCCCC(N)=O + [H] | 99.0 |

| substituent | molecule | product | bond dissociation enthalpy (kcal/mol) |
| --- | --- | --- | --- |
| methoxy | C=CCc1ccc(OC)cc1 | C=CCc1[c]cc(OC)cc1 + [H] | 112.5 |
| phenoxy | C=CCc1ccc(Oc2ccccc2)cc1 | C=CCc1[c]cc(Oc2ccccc2)cc1 + [H] | 112.6 |
| 4-chlorophenyl | C=CCc1ccc(-c2ccc(Cl)cc2)cc1 | C=CCc1[c]cc(-c2ccc(Cl)cc2)cc1 + [H] | 112.7 |
| fluoro | C=CCc1ccc(F)cc1 | C=CCc1[c]cc(F)cc1 + [H] | 113.0 |
| nitro | C=CCc1ccc([N+](=O)[O-])cc1 | C=CCc1[c]cc([N+](=O)[O-])cc1 + [H] | 113.5 |